Geometry, computed (isolated molecules, Å, at the energy minimum)

22
C8H12O2
C -2.9606 -1.4665 2.5022
C -0.0070 0.1699 1.4419
C 2.6703 1.7154 -3.0814
H -0.5068 -0.9205 3.2199
H -0.1073 0.2211 -2.5046
H 0.1727 -1.9059 1.9244
O 0.3400 -1.1106 -0.5722
H -2.8770 -1.2160 3.5521
H 2.3789 -0.0967 -2.0554
H 3.7114 1.5365 -3.3057
H -0.6895 1.0072 1.5812
C 0.4944 1.0374 -2.1093
C -1.8960 -1.4584 1.7017
H -2.0119 -1.7214 0.6562
H 0.1482 1.9846 -2.5131
H -3.9403 -1.7303 2.1313
H 0.9575 0.4767 1.8528
C 0.2057 -0.0396 -0.0346
O 0.2523 1.1325 -0.6889
C -0.5142 -1.0869 2.1425
C 1.9418 0.8296 -2.4055
H 2.2374 2.6418 -3.4356

Structure: C=CCCC(=O)OCC=C

24
C8H14O2
C 0.2912 -0.9451 0.9433
H 2.7809 -1.7723 1.7804
H -2.8446 3.9920 -0.1157
C -1.9601 2.2911 -0.9884
H 2.9315 -1.2471 -1.2745
H 1.5321 -0.1850 -1.4107
H -0.2218 -1.6295 1.6245
H -1.8626 4.2883 -1.6520
C 1.3612 -1.6840 0.1498
H -1.3493 1.8972 -1.7905
C 2.1691 -0.7161 -0.7053
O -1.4042 0.6702 0.7268
C -2.2338 3.5919 -0.9147
H 3.0307 -3.0034 0.5448
C -0.7752 -0.3265 0.0790
H 2.6744 0.0181 -0.0741
H -3.0787 1.7911 0.7606
C -2.4794 1.3002 -0.0011
C 2.2697 -2.4546 1.0986
H 0.7326 -0.1640 1.5642
H 0.8551 -2.3903 -0.5110
O -1.0611 -0.6778 -1.0382
H 1.7058 -3.1694 1.6983
H -3.0635 0.5250 -0.4941

Structure: C=CCOC(=O)CC(C)C

18
C6H7F3O2
H 1.9472 0.2347 -1.8476
H 3.8283 -0.9356 -0.9746
H 3.5949 -2.3471 0.1942
C 1.1996 -0.3456 -1.3149
H 0.4924 -0.7807 -2.0184
C 3.1553 -1.5673 -0.4100
F -2.9275 -0.0277 1.8635
O -1.2272 -0.8210 -0.3395
F -3.5397 0.9824 0.0585
H 1.1680 -2.0324 0.0961
C 1.8368 -1.3949 -0.4679
O 0.4920 0.6243 -0.5055
H -0.7467 1.4005 1.6996
C -2.7628 1.0759 1.1379
H -1.2506 2.2759 0.2627
F -3.2213 2.1035 1.8692
C -1.3208 1.3206 0.7778
C -0.7178 0.2346 -0.0811

Structure: C=CCOC(=O)CC(F)(F)F

20
C7H10O3
H 2.5457 1.8934 -1.1199
C 2.5457 -0.3019 -1.0372
H -3.8046 0.1623 2.3190
O -0.5089 -0.8184 0.9184
C -3.5033 0.7978 1.4964
C -2.5858 0.3981 0.6187
H -2.2974 -1.5038 1.5473
H -2.0859 -1.5072 -0.2221
H 1.8031 0.4864 0.7999
O 3.8482 0.2382 -0.8125
O -0.2348 -0.4137 -1.2781
C 1.6812 -0.4051 0.1828
H -3.9807 1.7631 1.4138
H 1.9744 -1.2542 0.8004
C 0.2240 -0.5418 -0.1709
C -1.9310 -0.9402 0.6941
C 2.9136 0.9924 -1.5948
H -2.2885 1.0367 -0.2032
H 3.1575 1.0715 -2.6455
H 2.5275 -1.1537 -1.7066

Structure: C=CCOC(=O)C[C@H]1CO1